# Proton affinities, computed (gas phase, 298.15 K, machine-learned potential, ±0.6 kcal/mol)

## O=C(O)C1CC(c2ccccc2)CCC1CO

ion formed,atom,proton affinity (kcal/mol)
OCC1CCC(c2ccccc2)CC1C(O)=[OH+],O,212.3

## O=C(O)C1CCC(Cl)CC1O

ion formed,atom,proton affinity (kcal/mol)
OC(=[OH+])C1CCC(Cl)CC1O,O,203.8

## O=CC1CCC(C=O)C(c2ccccc2)C1

ion formed,atom,proton affinity (kcal/mol)
O=CC1CCC(C=[OH+])C(c2ccccc2)C1,O,199.4

## O=[N+]([O-])C1CC(C(F)(F)F)CCC1S

ion formed,atom,proton affinity (kcal/mol)
O=[N+]([O-])C1CC(C(F)(F)F)CCC1[SH2+],S,184.4